# Computed tautomers (gas phase, 298.15 K, machine-learned potential, ±0.4 kcal/mol)

tautomer A: tautomer B, ΔH (A to B) (kcal/mol), ΔG (A to B) (kcal/mol)
C=CCOC(=O)CC=C: C=CC=C(O)OCC=C, 19.9, 20.1